# Enthalpies of isomers, computed (isolated molecules, 298.15 K)

## C15H31NO3S2Si (±1.3 kJ/mol)

isomer,enthalpy above the lowest of these (kJ/mol)
CO[C@@]1(NS(=O)(=O)[C@H]2CCCCCS2)CCC[C@H]1[Si](C)(C)C,0
CO[C@@]1(NS(=O)(=O)[C@@H]2CCCCCS2)CCC[C@H]1[Si](C)(C)C,4
CO[C@@]1(NS(=O)(=O)[C@@H]2CCCCCS2)CCC[C@@H]1[Si](C)(C)C,6
CO[C@@]1(NS(=O)(=O)[C@H]2CCCCCS2)CCC[C@@H]1[Si](C)(C)C,10

## C6H13BO5S (±2 kJ/mol)

isomer,enthalpy above the lowest of these (kJ/mol)
C[C@@H](C[S@](C)=O)OC(=O)CB(O)O,0
C[C@@H](CB(O)O)OC(=O)C[S@](C)=O,16
O=S(=O)(CCCO)[C@@H]1C[C@H]1B(O)O,112

## C9H10N2O3 (±3 kJ/mol)

isomer,enthalpy above the lowest of these (kJ/mol)
CC(=O)c1cnccc1CNC(=O)O,0
NC(=O)COc1cccc(C(N)=O)c1,2
CC(=O)c1cc(C(=O)O)cc(CN)n1,29
C/N=C(/O)Cc1ccc([N+](=O)[O-])cc1,352
COC(=N)Cc1ccc([N+](=O)[O-])cc1,361
O=[N+]([O-])c1ccc([C@@H]2N[C@H]2CO)cc1,446

## C11H13N2O3P (±1.1 kJ/mol)

isomer,enthalpy above the lowest of these (kJ/mol)
CP(C)[C@@H]1C(=O)N[C@H]1c1ccc([N+](=O)[O-])cc1,0
CP(C)[C@@H]1C(=O)N[C@@H]1c1ccc([N+](=O)[O-])cc1,4

## C12H16N6O (±1.2 kJ/mol)

isomer,enthalpy above the lowest of these (kJ/mol)
N#C[C@@]12CNCC[C@@H]1N[C@@H](NCc1ncccn1)O2,0
N#C[C@@]12CNCC[C@@H]1N[C@H](NCc1ncccn1)O2,7
N#C[C@@]12CNCC[C@H]1N[C@H](NCc1ncccn1)O2,15
N#C[C@@]12CNCC[C@H]1N[C@@H](NCc1ncccn1)O2,35

## C15H24F3NO3 (±1.3 kJ/mol)

isomer,enthalpy above the lowest of these (kJ/mol)
CC[C@@]1(C=O)C[C@@H](C)NC[C@H]1O[C@H]1CC[C@@H](OC(F)(F)F)C1,0
CC[C@@]1(C=O)C[C@@H](C)NC[C@H]1O[C@@H]1CC[C@@H](OC(F)(F)F)C1,0
CC[C@@]1(C=O)C[C@@H](C)NC[C@@H]1O[C@@H]1CC[C@H](OC(F)(F)F)C1,4
CC[C@@]1(C=O)C[C@@H](C)NC[C@@H]1O[C@@H]1CC[C@@H](OC(F)(F)F)C1,5